**Computed geometry (gas phase, Å, at the energy minimum)**

21
C5H14Si2
H 2.1265 -0.5646 0.3695
Si -0.2643 -0.7155 -0.3111
H 0.7066 3.8561 0.5370
H -2.0033 0.1166 1.3278
H 0.2604 -0.5950 -2.7216
H -1.2156 2.1242 2.1727
H 1.7755 1.7716 0.0146
C -1.0365 0.4490 0.9470
C -1.4548 -2.1457 -0.4742
C 1.3852 -1.3589 0.2861
H -1.0328 0.5306 -2.3070
H 1.8288 2.6330 2.2544
Si 1.0017 2.4983 1.0379
H 1.2874 -1.8325 1.2638
H -2.4336 -1.8056 -0.8156
C -0.5844 1.6179 1.4429
C -0.0791 0.1215 -1.9713
H -1.5931 -2.6505 0.4831
H 0.6420 0.9376 -1.9359
H -1.0899 -2.8830 -1.1904
H 1.7734 -2.1050 -0.4097

Structure: C[Si](C)(C)/C=C\[SiH3]

17
C7H8OS
S 0.6982 2.3236 -1.4274
C -1.5986 -1.7476 0.6805
H 2.6365 0.9769 -1.7110
C 2.4722 2.0346 -1.5184
H 2.9362 2.3439 -0.5834
H -0.3821 -0.5016 1.8593
O 0.0961 1.6868 -2.6196
H -1.9984 -1.9411 -0.3076
H 0.8431 1.5388 0.8950
C 0.4007 1.2495 -0.0508
H 2.8461 2.6386 -2.3413
C -1.9803 -2.6393 1.7186
C -0.4168 0.2012 -0.2040
C -2.3241 -3.4089 2.5841
H -0.8247 0.0210 -1.1936
C -0.7815 -0.6943 0.8711
H -2.6226 -4.0821 3.3485

Structure: C#C/C=C/C=C/[S@@](C)=O

17
C7H8OS
H 0.7782 -0.7288 -1.4542
H 2.1685 1.6598 1.3179
C -1.6134 -2.7909 -0.1488
H -1.5717 -0.3396 0.5360
S 0.9798 2.1272 -0.6890
C -0.5151 -2.2922 -0.9050
H -0.0131 -3.0007 -1.5495
C -0.0720 -1.0184 -0.8570
H 2.7370 3.1443 0.4963
O 1.8478 1.1805 -1.4240
H 1.2278 3.1853 1.4472
C -0.3266 1.2665 0.1396
C 1.8671 2.5745 0.8129
H -3.3513 -3.6398 1.0395
C -0.6998 -0.0141 -0.0210
C -2.5389 -3.2421 0.4837
H -0.9043 1.9285 0.7752

Structure: C#C/C=C\C=C/[S@@](C)=O

17
C7H8OS
H -1.7902 1.0893 -0.7823
C 0.7492 0.4338 -1.6195
H -3.6314 -0.1768 0.6948
H 0.1071 0.7369 -2.4369
C 2.9586 -0.3376 -0.9164
C 3.7633 -0.6961 -0.0900
H -2.3974 -1.4113 1.1228
C 2.0201 0.0803 -1.8999
S -1.6571 0.7845 1.6479
C -1.0845 0.7596 -0.0285
O -0.5870 0.2092 2.4911
H 4.4622 -1.0088 0.6455
H 2.3658 0.1076 -2.9241
C -2.9012 -0.4995 1.4351
H -3.3813 -0.6350 2.4009
C 0.1863 0.4280 -0.2866
H 0.8175 0.1358 0.5460

Structure: C#C/C=C\C=C\[S@@](C)=O

22
C9H9N3O
C 0.1287 -1.0632 -0.4141
C -0.3477 -1.8699 1.6725
H 0.8722 4.0973 -2.6147
H 0.4037 -2.9882 -1.2384
H -0.3069 2.6627 0.4058
C -0.2119 -0.6723 0.9009
N 0.5933 3.4812 -1.8721
H -0.6156 1.0157 2.1940
N 0.2190 -2.4274 -0.4303
C 0.3964 2.1774 -2.2343
H -1.3567 -1.2781 3.3102
C 0.1774 1.2069 -1.1205
O 0.3811 1.8369 -3.4035
C -0.0867 -2.9161 0.8301
C -0.3553 0.6891 1.1963
C -0.1602 1.6141 0.1884
H -0.0802 -3.9739 1.0269
C 0.3184 -0.1367 -1.4335
N -0.6085 -1.9048 3.0527
H 0.5656 -0.4196 -2.4471
H 0.9100 3.7008 -0.9470
H -0.8357 -2.8319 3.3776

Structure: NC(=O)c1ccc2c(N)c[nH]c2c1

26
C10H14ClN
H 1.8080 -0.3797 -0.2371
N 1.4442 2.1994 0.2612
C 0.3200 1.6162 0.9962
C 1.7916 0.1798 2.4536
C -0.2604 -0.1396 -1.8496
H 1.9367 -0.8194 2.8635
H -3.2126 -2.4784 -1.0060
H -1.2814 -2.3062 0.5332
H -0.2644 -0.1670 1.9744
H 1.1576 3.0610 -0.1821
H 0.0234 2.2092 1.8693
H 1.6117 0.8626 3.2850
C -0.2206 -0.8790 -0.6676
C -1.3411 -0.2307 -2.7204
C -2.3845 -1.8237 -1.2335
H -0.5356 1.5887 0.3210
H 2.1934 2.4422 0.8956
C 0.9285 -0.7478 0.2913
H 1.1754 -1.7315 0.6972
Cl -3.7505 -1.1927 -3.4770
H 2.7236 0.4702 1.9664
C -1.2957 -1.7190 -0.3764
H -1.3684 0.3411 -3.6362
H 0.5646 0.5205 -2.0844
C 0.6328 0.1973 1.4635
C -2.3963 -1.0732 -2.4011

Structure: C[C@@H](CN)Cc1ccc(Cl)cc1